## Computed conformers (gas phase, atoms numbered as in the SMILES, hydrogens last, from a machine-learned potential, ±0.1 kcal/mol)

### c1cnc2oc(Sc3ccns3)nc2c1

conformer	shape	energy above the lowest (kcal/mol)
1	O5-C6-S7-C8 -178°; C6-S7-C8-C9 -94°	0.00
2	O5-C6-S7-C8 -2°; C6-S7-C8-C9 -88°	0.80

### CCO[C@](CC)(NCCB(O)OC)N(N)c1ccc(C)o1

conformer	shape	energy above the lowest (kcal/mol)
1	C1-C2-O3-C4 164°; C2-O3-C4-C5 -67°; O3-C4-C5-C6 -32°; O3-C4-N7-C8 65°; C4-N7-C8-C9 -170°; hydrogen bond O11-H···N7 1.97 Å	0.00
2	C1-C2-O3-C4 -117°; C2-O3-C4-C5 65°; O3-C4-C5-C6 179°; O3-C4-N7-C8 -58°; C4-N7-C8-C9 155°	7.26

### Cc1ccc(C2=C[C@H]2c2ccc(Cl)cc2)cc1

conformer	shape	energy above the lowest (kcal/mol)
1	C4-C5-C6-C7 -173°; C7-C8-C9-C10 -146°	0.00
2	C4-C5-C6-C7 -173°; C7-C8-C9-C10 31°	0.01

### C=CC[C@H]1NC(=O)[C@H]1C1CCC1

conformer	shape	energy above the lowest (kcal/mol)
1	C1-C2-C3-C4 -112°; C2-C3-C4-N5 70°; C6-C8-C9-C10 -70°	0.00
2	C1-C2-C3-C4 -111°; C2-C3-C4-N5 68°; C6-C8-C9-C10 179°	0.47
3	C1-C2-C3-C4 122°; C2-C3-C4-N5 180°; C6-C8-C9-C10 37°	0.65
4	C1-C2-C3-C4 3°; C2-C3-C4-N5 70°; C6-C8-C9-C10 -76°	1.14

### C=CC[C@H]1NC(=O)[C@@H]1C1CCC1

conformer	shape	energy above the lowest (kcal/mol)
1	C1-C2-C3-C4 -111°; C2-C3-C4-N5 68°; C6-C8-C9-C10 -42°	0.00
2	C1-C2-C3-C4 113°; C2-C3-C4-N5 -174°; C6-C8-C9-C10 63°	0.35
3	C1-C2-C3-C4 -116°; C2-C3-C4-N5 -170°; C6-C8-C9-C10 63°	0.53
4	C1-C2-C3-C4 -110°; C2-C3-C4-N5 67°; C6-C8-C9-C10 -52°	0.60
5	C1-C2-C3-C4 114°; C2-C3-C4-N5 67°; C6-C8-C9-C10 64°	0.61

### CNC1(N[C@H](NN)c2cnc[nH]2)CC1

conformer	shape	energy above the lowest (kcal/mol)
1	C1-N2-C3-N4 60°; N2-C3-N4-C5 87°; C3-N4-C5-N6 -68°; N4-C5-N6-N7 -178°; C5-N6-N7-H22 -85°	0.00
2	C1-N2-C3-N4 -74°; N2-C3-N4-C5 -55°; C3-N4-C5-N6 -111°; N4-C5-N6-N7 -54°; C5-N6-N7-H22 71°	0.25
3	C1-N2-C3-N4 -168°; N2-C3-N4-C5 78°; C3-N4-C5-N6 -84°; N4-C5-N6-N7 -56°; C5-N6-N7-H22 72°	1.16
4	C1-N2-C3-N4 56°; N2-C3-N4-C5 88°; C3-N4-C5-N6 78°; N4-C5-N6-N7 62°; C5-N6-N7-H22 86°	1.76
5	C1-N2-C3-N4 75°; N2-C3-N4-C5 70°; C3-N4-C5-N6 -166°; N4-C5-N6-N7 67°; C5-N6-N7-H22 -77°	1.90